## Bond strengths, calculated (isolated molecules, 298.15 K, some bonds left out, machine-learned potential, ±2 kJ/mol)

### CC(=O)C(=O)C(=O)S(C)=O

bond	radicals formed	bond dissociation enthalpy (kJ/mol)
C-S	CC(=O)C(=O)[C]=O + C[S]=O	145
C-S	CC(=O)C(=O)C(=O)[S]=O + methyl radical ([CH3])	227
C-C	methyl radical ([CH3]) + CS(=O)C(=O)C(=O)[C]=O	348
C-H	[CH2]C(=O)C(=O)C(=O)S(C)=O + hydrogen atom ([H])	401
C-H	[CH2]S(=O)C(=O)C(=O)C(C)=O + hydrogen atom ([H])	420

### CC(=O)C(=O)C(C)(C)C

bond	radicals formed	bond dissociation enthalpy (kJ/mol)
C-C	acetyl radical (C[C]=O) + CC(C)(C)[C]=O	298
C-C	C[C](C)C(=O)C(C)=O + methyl radical ([CH3])	319
C-C	CC(=O)[C]=O + tert-butyl radical (C[C](C)C)	332
C-C	methyl radical ([CH3]) + CC(C)(C)C(=O)[C]=O	344
C-H	[CH2]C(=O)C(=O)C(C)(C)C + hydrogen atom ([H])	398
C-H	[CH2]C(C)(C)C(=O)C(C)=O + hydrogen atom ([H])	422

### CC(=O)C(=O)C1CO1

bond	radicals formed	bond dissociation enthalpy (kJ/mol)
C-C	acetyl radical (C[C]=O) + O=[C]C1CO1	306
C-C	methyl radical ([CH3]) + O=[C]C(=O)C1CO1	348
C-C	CC(=O)[C]=O + [CH]1CO1	362
C-H	CC(=O)C(=O)[C]1CO1 + hydrogen atom ([H])	392
C-H	[CH2]C(=O)C(=O)C1CO1 + hydrogen atom ([H])	399
C-H	CC(=O)C(=O)C1[CH]O1 + hydrogen atom ([H])	433